Computed positions (Å), relaxed molecules. Atoms in the order of the SMILES, hydrogens last

Sc1cc(-c2ccc(Cl)cc2)[nH]n1

atom x y z
S1 -2.745 0.262 -3.982
C2 -2.034 0.424 -2.391
C3 -0.848 -0.196 -1.947
C4 -0.706 0.220 -0.638
C5 0.319 -0.076 0.362
C6 1.629 -0.341 -0.039
C7 2.615 -0.628 0.896
C8 2.287 -0.641 2.245
Cl9 3.511 -0.992 3.414
C10 0.991 -0.381 2.669
C11 0.012 -0.105 1.725
N12 -1.769 1.018 -0.384
N13 -2.591 1.171 -1.444
H14 -3.782 1.061 -3.710
H15 -0.212 -0.872 -2.489
H16 1.882 -0.308 -1.089
H17 3.629 -0.830 0.586
H18 0.753 -0.410 3.723
H19 -1.005 0.058 2.055
H20 -1.936 1.566 0.440

O=C(O)/C=C\C=C\CF

atom x y z
O1 -0.965 -0.685 -2.190
C2 -0.967 -1.724 -1.576
O3 -1.423 -2.876 -2.119
C4 -0.506 -1.952 -0.197
C5 0.005 -1.003 0.609
C6 0.206 0.401 0.307
C7 0.728 1.224 1.226
C8 0.969 2.678 1.019
F9 0.580 3.078 -0.243
H10 -1.705 -2.651 -3.015
H11 -0.598 -2.965 0.163
H12 0.306 -1.318 1.603
H13 -0.074 0.770 -0.667
H14 1.006 0.844 2.204
H15 2.029 2.913 1.133
H16 0.408 3.268 1.744

C[C@H](O)[C@H](O)CCC(=O)O

atom x y z
C1 -0.170 2.160 -1.578
C2 -0.358 1.048 -0.566
O3 -1.344 1.490 0.347
C4 0.943 0.734 0.176
O5 1.945 0.263 -0.723
C6 0.818 -0.329 1.255
C7 0.443 -1.713 0.736
C8 -1.033 -1.969 0.649
O9 -1.917 -1.213 0.978
O10 -1.297 -3.195 0.168
H11 0.186 3.061 -1.078
H12 0.533 1.884 -2.364
H13 -1.123 2.387 -2.049
H14 -0.692 0.143 -1.086
H15 -1.700 0.705 0.780
H16 1.270 1.663 0.657
H17 2.137 0.958 -1.355
H18 1.790 -0.399 1.742
H19 0.102 0.000 2.007
H20 0.881 -1.899 -0.245
H21 0.841 -2.492 1.390
H22 -2.258 -3.286 0.159

CC(C)(C)[C@H]1N[C@@H]1CF

atom x y z
C1 2.140 0.173 0.648
C2 0.659 0.524 0.522
C3 0.504 1.967 0.047
C4 -0.016 0.350 1.878
C5 0.059 -0.388 -0.530
N6 -0.199 -1.792 -0.157
C7 -1.320 -0.908 -0.497
C8 -2.089 -1.142 -1.763
F9 -1.226 -1.485 -2.796
H10 2.257 -0.858 0.980
H11 2.651 0.284 -0.310
H12 2.631 0.828 1.370
H13 0.954 2.655 0.764
H14 0.991 2.117 -0.917
H15 -0.550 2.229 -0.059
H16 -1.046 0.706 1.861
H17 -0.013 -0.698 2.178
H18 0.518 0.928 2.632
H19 0.471 -0.241 -1.524
H20 0.004 -2.381 -0.957
H21 -1.955 -0.662 0.344
H22 -2.626 -0.243 -2.064
H23 -2.795 -1.964 -1.646

O=[N+]([O-])C[C@H](O)CP(=O)(O)O

atom x y z
O1 -2.044 1.308 -0.617
N2 -2.228 0.087 -0.620
O3 -2.967 -0.487 -1.391
C4 -1.453 -0.736 0.348
C5 -0.154 -1.242 -0.297
O6 0.480 -2.071 0.638
C7 0.777 -0.130 -0.806
P8 1.290 0.995 0.510
O9 1.376 0.274 1.789
O10 2.652 1.658 0.062
O11 0.336 2.235 0.444
H12 -2.075 -1.584 0.607
H13 -1.249 -0.116 1.216
H14 -0.427 -1.873 -1.143
H15 0.879 -1.485 1.305
H16 1.674 -0.616 -1.191
H17 0.329 0.428 -1.629
H18 3.380 1.336 0.601
H19 -0.574 2.018 0.174

C#CCC/N=C\OC

atom x y z
C1 -2.583 -2.230 2.365
C2 -1.980 -2.078 1.332
C3 -1.232 -1.861 0.096
C4 -0.435 -0.563 0.133
N5 0.284 -0.413 -1.125
C6 1.002 0.614 -1.252
O7 1.133 1.566 -0.298
C8 2.007 2.635 -0.645
H9 -3.121 -2.375 3.268
H10 -1.917 -1.836 -0.752
H11 -0.550 -2.695 -0.074
H12 -1.108 0.283 0.294
H13 0.261 -0.576 0.974
H14 1.565 0.787 -2.165
H15 1.637 3.170 -1.520
H16 2.024 3.306 0.207
H17 3.014 2.266 -0.838

Cc1ccc([C@H](C=O)C[N+](=O)[O-])cc1

atom x y z
C1 -2.902 -0.239 -2.567
C2 -1.845 -0.273 -1.500
C3 -1.846 0.658 -0.462
C4 -0.851 0.651 0.506
C5 0.173 -0.295 0.459
C6 1.274 -0.279 1.494
C7 0.676 -0.252 2.882
O8 0.911 0.603 3.701
C9 2.223 0.896 1.322
N10 2.879 0.811 -0.016
O11 2.807 1.784 -0.747
O12 3.451 -0.236 -0.286
C13 0.177 -1.231 -0.571
C14 -0.822 -1.219 -1.537
H15 -2.595 0.406 -3.390
H16 -3.842 0.147 -2.176
H17 -3.081 -1.233 -2.974
H18 -2.636 1.398 -0.411
H19 -0.873 1.387 1.301
H20 1.842 -1.209 1.408
H21 -0.020 -1.079 3.101
H22 3.022 0.871 2.058
H23 1.711 1.851 1.358
H24 0.971 -1.964 -0.623
H25 -0.804 -1.952 -2.332

C=C/C=C\SC

atom x y z
C1 0.866 2.247 2.003
C2 0.658 1.139 1.280
C3 -0.087 1.124 0.037
C4 -0.269 0.040 -0.737
S5 0.424 -1.531 -0.419
C6 -0.646 -2.539 -1.461
H7 1.420 2.218 2.930
H8 0.483 3.207 1.679
H9 1.056 0.194 1.631
H10 -0.525 2.059 -0.291
H11 -0.844 0.115 -1.652
H12 -0.278 -3.559 -1.392
H13 -0.589 -2.211 -2.496
H14 -1.673 -2.504 -1.111